## Calculated isomers (isolated molecules, 298.15 K)

### C6H10F3NO2S (±0.01 eV)

| isomer | ΔH relative to the lowest isomer listed (eV) |
| --- | --- |
| CS(=O)(=O)[C@@H]1C[C@H](C(F)(F)F)CN1 | 0.086 |
| CS(=O)(=O)[C@@H]1C[C@@H](C(F)(F)F)CN1 | 0.000 |

### C10H13NO4 (±0.011 eV)

| isomer | ΔH relative to the lowest isomer listed (eV) |
| --- | --- |
| CO/C(Cc1ccco1)=N\COC(C)=O | 0.162 |
| CO/C(Cc1ccco1)=N/COC(C)=O | 0.000 |

### C13H21N3O4S2 (±0.04 eV)

| isomer | ΔH relative to the lowest isomer listed (eV) |
| --- | --- |
| CNc1ccc([C@@H](CO)S(=O)(=O)N(CO)[C@H]2CCSN2)cc1 | 0.000 |
| CN[C@@]1(NS(=O)(=O)c2cccc(S(C)(=O)=O)c2)C[C@@H]1N(C)C | 0.979 |
| CS[C@@H]1O[C@]1(/N=C(/[C@@H]1C[C@H](C)C[C@@H](S)C1)[N+](=O)[O-])NC(C)=O | 2.435 |

### C6H8O2 (±0.008 eV)

| isomer | ΔH relative to the lowest isomer listed (eV) |
| --- | --- |
| CO[C@@H]1C=C1[C@@H]1CO1 | 0.000 |
| CO[C@@H]1C=C1[C@H]1CO1 | 0.011 |

### C7H10F3NO (±0.01 eV)

| isomer | ΔH relative to the lowest isomer listed (eV) |
| --- | --- |
| C=C(C)C/C(=N\C)OC(F)(F)F | 0.000 |
| C=C(C)C/C(=N/C)OC(F)(F)F | 0.049 |

### C10H15F3OS (±0.011 eV)

| isomer | ΔH relative to the lowest isomer listed (eV) |
| --- | --- |
| C[C@@]12CCC[C@@]1(OC(F)(F)F)CCCS2 | 0.179 |
| C[C@@]12CCC[C@]1(OC(F)(F)F)CCCS2 | 0.000 |

### C17H31BN2O4 (±0.015 eV)

| isomer | ΔH relative to the lowest isomer listed (eV) |
| --- | --- |
| CC[C@@]1(B(O)O/C=C\[C@@H]2CCC[C@@](CO)(C(N)=O)C2)CCCNC1 | 0.188 |
| CC[C@@]1(B(O)O/C=C/[C@@H]2CCC[C@@](CO)(C(N)=O)C2)CCCNC1 | 0.047 |
| CC[C@@]1(B(O)O/C=C/[C@H]2CCC[C@@](CO)(C(N)=O)C2)CCCNC1 | 0.000 |
| CC[C@@]1(B(O)O/C=C/[C@H]2CCC[C@](CO)(C(N)=O)C2)CCCNC1 | 0.203 |

### C10H18O2S2 (±0.01 eV)

| isomer | ΔH relative to the lowest isomer listed (eV) |
| --- | --- |
| CS(=O)(=O)[C@@H]1CCCS[C@H]2CCC[C@H]21 | 0.027 |
| CS(=O)(=O)[C@@H]1CCCS[C@H]2CCC[C@@H]21 | 0.034 |
| CS(=O)(=O)[C@@H]1CCCS[C@@H]2CCC[C@H]12 | 0.000 |
| CS(=O)(=O)[C@@H]1CCCS[C@@H]2CCC[C@@H]12 | 0.004 |